# Proton affinities, computed (gas phase, 298.15 K, from a machine-learned potential, ±2 kJ/mol)

## CC(=O)CC(N)(O)CF

ion formed: atom; proton affinity (kJ/mol)
CC(=O)CC([NH3+])(O)CF: N; 923.3

## OB(O)C1CCC1c1ccc(F)cc1

OB([OH2+])C1CCC1c1ccc(F)cc1: O; 806.5

## NC(=O)c1cnccc1O

NC(=O)c1c[nH+]ccc1O: N; 935.7
NC(=[OH+])c1cnccc1O: O; 864.3

## CC(=O)Nc1cccc2c1nnn2C(C)(C)C

CC(=O)Nc1cccc2c1[nH+]nn2C(C)(C)C: N; 977.5
CC(=O)Nc1cccc2c1n[nH+]n2C(C)(C)C: N; 896.4